Conformers (calculated, isolated molecules, atoms numbered as in the SMILES, hydrogens last, ±0.1 kcal/mol):

COCC(=O)C(=O)c1ccc(Cl)cc1:

{"conformer": "1", "shape": "C1-O2-C3-C4 -79°; O2-C3-C4-O5 5°; C3-C4-C6-O7 -40°; C4-C6-C8-C9 -5°", "energy_above_the_lowest_kcal_per_mol": 0.00}
{"conformer": "2", "shape": "C1-O2-C3-C4 171°; O2-C3-C4-O5 134°; C3-C4-C6-O7 -51°; C4-C6-C8-C9 -6°", "energy_above_the_lowest_kcal_per_mol": 0.21}
{"conformer": "3", "shape": "C1-O2-C3-C4 121°; O2-C3-C4-O5 140°; C3-C4-C6-O7 -48°; C4-C6-C8-C9 -6°", "energy_above_the_lowest_kcal_per_mol": 0.29}
{"conformer": "4", "shape": "C1-O2-C3-C4 -75°; O2-C3-C4-O5 -2°; C3-C4-C6-O7 31°; C4-C6-C8-C9 -173°", "energy_above_the_lowest_kcal_per_mol": 0.30}

FC(F)(F)c1cc(S)c(Cl)s1:

{"conformer": "1", "shape": "F1-C2-C5-C6 1°; C6-C7-S8-H13 -180°", "energy_above_the_lowest_kcal_per_mol": 0.00}
{"conformer": "2", "shape": "F1-C2-C5-C6 -120°; C6-C7-S8-H13 -2°", "energy_above_the_lowest_kcal_per_mol": 0.90}

O=C(CN1CNc2ccccc21)[C@H]1OCN[C@H]2CCSC[C@H]21:

{"conformer": "1", "shape": "O1-C2-C3-N4 -7°; C2-C3-N4-C5 -154°; O1-C2-C13-O14 175°; C2 on C13 equatorial; C18 on C17 equatorial; C21 on C22 axial; N16 on C17 axial; C13 on C22 equatorial", "energy_above_the_lowest_kcal_per_mol": 0.00}
{"conformer": "2", "shape": "O1-C2-C3-N4 -128°; C2-C3-N4-C5 -104°; O1-C2-C13-O14 -145°", "energy_above_the_lowest_kcal_per_mol": 3.27}
{"conformer": "3", "shape": "O1-C2-C3-N4 -4°; C2-C3-N4-C5 70°; O1-C2-C13-O14 -176°", "energy_above_the_lowest_kcal_per_mol": 3.47}
{"conformer": "4", "shape": "O1-C2-C3-N4 4°; C2-C3-N4-C5 -68°; O1-C2-C13-O14 -178°", "energy_above_the_lowest_kcal_per_mol": 3.52}
{"conformer": "5", "shape": "O1-C2-C3-N4 -176°; C2-C3-N4-C5 136°; O1-C2-C13-O14 -35°; C2 on C13 axial; C18 on C17 axial; C21 on C22 equatorial; N16 on C17 equatorial; C13 on C22 axial", "energy_above_the_lowest_kcal_per_mol": 4.03}

O=C(CN1CNc2ccccc21)[C@H]1OCN[C@H]2CCSC[C@@H]21:

{"conformer": "1", "shape": "O1-C2-C3-N4 19°; C2-C3-N4-C5 -74°; O1-C2-C13-O14 149°; C2 on C13 equatorial; C18 on C17 equatorial; C21 on C22 equatorial; N16 on C17 equatorial; C13 on C22 equatorial", "energy_above_the_lowest_kcal_per_mol": 0.00}
{"conformer": "2", "shape": "O1-C2-C3-N4 10°; C2-C3-N4-C5 -69°; O1-C2-C13-O14 158°; C2 on C13 equatorial; C18 on C17 equatorial; C21 on C22 equatorial; N16 on C17 equatorial; C13 on C22 equatorial", "energy_above_the_lowest_kcal_per_mol": 1.19}
{"conformer": "3", "shape": "O1-C2-C3-N4 -143°; C2-C3-N4-C5 -157°; O1-C2-C13-O14 -121°; C2 on C13 equatorial; C18 on C17 equatorial; C21 on C22 equatorial; N16 on C17 equatorial; C13 on C22 equatorial", "energy_above_the_lowest_kcal_per_mol": 1.39}
{"conformer": "4", "shape": "O1-C2-C3-N4 -136°; C2-C3-N4-C5 -91°; O1-C2-C13-O14 -112°; C2 on C13 equatorial; C18 on C17 equatorial; C21 on C22 equatorial; N16 on C17 equatorial; C13 on C22 equatorial", "energy_above_the_lowest_kcal_per_mol": 1.46}

O=C(CN1CNc2ccccc21)[C@H]1OCN[C@@H]2CCSC[C@H]21:

{"conformer": "1", "shape": "O1-C2-C3-N4 -140°; C2-C3-N4-C5 -91°; O1-C2-C13-O14 -110°; C2 on C13 axial; C18 on C17 equatorial; C21 on C22 equatorial; N16 on C17 equatorial; C13 on C22 equatorial", "energy_above_the_lowest_kcal_per_mol": 0.00}
{"conformer": "2", "shape": "O1-C2-C3-N4 -135°; C2-C3-N4-C5 -93°; O1-C2-C13-O14 -119°", "energy_above_the_lowest_kcal_per_mol": 6.16}
{"conformer": "3", "shape": "O1-C2-C3-N4 -138°; C2-C3-N4-C5 -150°; O1-C2-C13-O14 -129°", "energy_above_the_lowest_kcal_per_mol": 6.33}
{"conformer": "4", "shape": "O1-C2-C3-N4 4°; C2-C3-N4-C5 -68°; O1-C2-C13-O14 -134°", "energy_above_the_lowest_kcal_per_mol": 6.82}
{"conformer": "5", "shape": "O1-C2-C3-N4 -122°; C2-C3-N4-C5 -154°; O1-C2-C13-O14 -94°", "energy_above_the_lowest_kcal_per_mol": 6.99}

O=C(CN1CNc2ccccc21)[C@H]1OCN[C@@H]2CCSC[C@@H]21:

{"conformer": "1", "shape": "O1-C2-C3-N4 80°; C2-C3-N4-C5 -86°; O1-C2-C13-O14 -148°; C2 on C13 axial; C18 on C17 equatorial; C21 on C22 axial; N16 on C17 axial; C13 on C22 equatorial", "energy_above_the_lowest_kcal_per_mol": 0.00}
{"conformer": "2", "shape": "O1-C2-C3-N4 -20°; C2-C3-N4-C5 74°; O1-C2-C13-O14 -25°; C2 on C13 axial; C18 on C17 equatorial; C21 on C22 axial; N16 on C17 axial; C13 on C22 equatorial", "energy_above_the_lowest_kcal_per_mol": 2.00}
{"conformer": "3", "shape": "O1-C2-C3-N4 21°; C2-C3-N4-C5 -74°; O1-C2-C13-O14 -122°", "energy_above_the_lowest_kcal_per_mol": 3.70}
{"conformer": "4", "shape": "O1-C2-C3-N4 10°; C2-C3-N4-C5 -69°; O1-C2-C13-O14 -123°", "energy_above_the_lowest_kcal_per_mol": 3.91}
{"conformer": "5", "shape": "O1-C2-C3-N4 -107°; C2-C3-N4-C5 74°; O1-C2-C13-O14 -120°", "energy_above_the_lowest_kcal_per_mol": 4.40}